Conformers of CN(C[C@@H](CCCO)n1ncnn1)c1cc[nH]c1 (computed, isolated molecules, atoms numbered as in the SMILES, hydrogens last, from a machine-learned potential, ±0.004 eV)

conformer,shape,relative energy (eV)
1,C1-N2-C3-C4 79°; N2-C3-C4-C5 172°; C3-C4-C5-C6 178°; C4-C5-C6-C7 177°; C5-C6-C7-O8 -63°,0.000
2,C1-N2-C3-C4 -66°; N2-C3-C4-C5 164°; C3-C4-C5-C6 175°; C4-C5-C6-C7 54°; C5-C6-C7-O8 54°,0.011
3,C1-N2-C3-C4 57°; N2-C3-C4-C5 62°; C3-C4-C5-C6 176°; C4-C5-C6-C7 69°; C5-C6-C7-O8 -61°; hydrogen bond O8-H···N10 2.23 Å,0.058
4,C1-N2-C3-C4 74°; N2-C3-C4-C5 -64°; C3-C4-C5-C6 -162°; C4-C5-C6-C7 -72°; C5-C6-C7-O8 -58°; hydrogen bond O8-H···N10 2.10 Å,0.059
5,C1-N2-C3-C4 -80°; N2-C3-C4-C5 -178°; C3-C4-C5-C6 -172°; C4-C5-C6-C7 88°; C5-C6-C7-O8 -59°,0.070